Electron affinities of radicals (computed, gas phase, 298.15 K, machine-learned potential, ±0.02 eV):

radical: anion; electron affinity (eV)
C#Cc1cccc(NC(=O)[CH]F)c1: C#Cc1cccc(NC(=O)[CH-]F)c1; 1.942
C#Cc1cccc([N]C(=O)CF)c1: C#Cc1cccc([N-]C(=O)CF)c1; 3.156
[C]#Cc1cccc(NC(=O)CF)c1: [C-]#Cc1cccc(NC(=O)CF)c1; 3.367